Enthalpies of isomers of C9H14BN3O3, calculated (gas phase, 298.15 K, ±0.3 kcal/mol)

isomer: relative enthalpy (kcal/mol)
NCO[C@@H]1CC[C@@H](B(O)O)c2ccnnc21: 3.6
NCO[C@@H]1CC[C@H](B(O)O)c2ccnnc21: 0.0